Reaction thermochemistry, computed (gas phase, 298.15 K, ±3 kJ/mol)

reaction: type; reaction enthalpy (kJ/mol)
CP(C)CC(=O)OO[N+](=O)[O-] + chlorine, ClCl = CP(C)C(Cl)C(=O)OO[N+](=O)[O-] + hydrogen chloride, Cl: chlorination of a saturated carbon; -95
CP(C)CC(=O)OO[N+](=O)[O-] + chlorine, ClCl = CP(CCl)CC(=O)OO[N+](=O)[O-] + hydrogen chloride, Cl: chlorination of a saturated carbon; -108
CP(C)CC(=O)OO[N+](=O)[O-] + methane, C = CCP(C)C + O=COO[N+](=O)[O-]: exchange of groups with methane; 55
CP(C)CC(=O)OO[N+](=O)[O-] + methane, C = peroxyacetyl nitrate, CC(=O)OO[N+](=O)[O-] + CP(C)C: exchange of groups with methane; 13